Electron affinities of radicals (calculated, isolated molecules, 298.15 K, machine-learned potential, ±2 kJ/mol)

radical: anion; electron affinity (kJ/mol)
[CH2]C(=O)NC(C=C)SC=CN(C)C: C=CC(NC([CH2-])=O)SC=CN(C)C; 181.4
C=CC([N]C(C)=O)SC=CN(C)C: C=CC([N-]C(C)=O)SC=CN(C)C; 275.8
C=CC(N)SC=CC([O])=O: C=CC(N)SC=CC(=O)[O-]; 349.8